# Conformers of CC(=O)NC[C@@H](O)[C@@H](O)c1ccccc1 (computed, isolated molecules, atoms numbered as in the SMILES, hydrogens last, from a machine-learned potential, ±0.1 kcal/mol)

conformer: shape | ΔE (kcal/mol)
- 1: C1-C2-N4-C5 -174°; C2-N4-C5-C6 -72°; N4-C5-C6-O7 83°; C5-C6-O7-H23 -35°; C5-C6-C8-O9 -62°; hydrogen bond O7-H···O3 1.80 Å; hydrogen bond O9-H···O7 2.19 Å | 0.00
- 2: C1-C2-N4-C5 -179°; C2-N4-C5-C6 81°; N4-C5-C6-O7 -56°; C5-C6-O7-H23 -14°; C5-C6-C8-O9 -72°; hydrogen bond O7-H···O3 1.90 Å; hydrogen bond O9-H···O7 2.13 Å | 0.17
- 3: C1-C2-N4-C5 -179°; C2-N4-C5-C6 78°; N4-C5-C6-O7 -51°; C5-C6-O7-H23 -14°; C5-C6-C8-O9 -174°; hydrogen bond O7-H···O3 1.85 Å; hydrogen bond O9-H···O7 2.05 Å | 0.88
- 4: C1-C2-N4-C5 176°; C2-N4-C5-C6 97°; N4-C5-C6-O7 152°; C5-C6-O7-H23 172°; C5-C6-C8-O9 65°; hydrogen bond O9-H···O3 1.82 Å | 2.24
- 5: C1-C2-N4-C5 -175°; C2-N4-C5-C6 -72°; N4-C5-C6-O7 82°; C5-C6-O7-H23 -35°; C5-C6-C8-O9 58°; hydrogen bond O7-H···O3 1.83 Å | 2.66